Reaction enthalpies from bond strengths, computed (isolated molecules, 298.15 K, bond dissociation enthalpies in kcal/mol, machine-learned potential, ±0.5 kcal/mol):

O=CCC(O)Cl + N → NC=O + CC(O)Cl: ΔH -10.7 kcal/mol
  broken: C-C in O=CCC(O)Cl 83.9, N-H in N 107.2
  formed: C-N in NC=O 99.4, C-H in CC(O)Cl 102.4

O=CCC(O)[N+](=O)[O-] + O → O=CCO + O=[N+]([O-])CO: ΔH 14.9 kcal/mol
  broken: C-C in O=CCC(O)[N+](=O)[O-] 71.6, O-H in O 118.6
  formed: C-O in O=CCO 88.3, C-H in O=[N+]([O-])CO 87.0

COC(=O)C(O)Cl + C → COC(=O)C(C)Cl + O: ΔH -6.0 kcal/mol
  broken: C-O in COC(=O)C(O)Cl 91.0, C-H in C 104.7
  formed: C-C in COC(=O)C(C)Cl 83.1, O-H in O 118.6

COCC(O)Cl + [H][H] → OCCl + COC: ΔH -2.7 kcal/mol
  broken: C-C in COCC(O)Cl 84.8, H-H in [H][H] 104.1
  formed: C-H in OCCl 95.5, C-H in COC 96.1

CP(C)C(O)Cl + ClCl → Cl + CP(C)C(O)(Cl)Cl: ΔH -29.1 kcal/mol
  broken: H-C in CP(C)C(O)Cl 92.6, Cl-Cl in ClCl 57.8
  formed: H-Cl in Cl 103.0, C-Cl in CP(C)C(O)(Cl)Cl 76.5